Reaction thermochemistry (computed, isolated molecules, 298.15 K, ±3 to 5 kJ/mol)

reaction,type,reaction enthalpy (kJ/mol),ΔG (kJ/mol)
COC(C)(O)C1C(CCO)C1NC(=O)c1cnncc1Nc1csnn1 = CC(=O)C1C(CCO)C1NC(=O)c1cnncc1Nc1csnn1 + methanol (CO),reverse of the addition of methanol to the carbonyl group,25,-35
CC(=O)C1CC(C)CO1 + ethanol (CCO) = CC(=O)C1CC(CCO)CO1 + methane (C),reverse of the exchange of groups with methane,-14,3
CC(O)(O)C1CC(Cl)CS1 = CC(=O)C1CC(Cl)CS1 + water (O),reverse of the hydration of the carbonyl group,31,-22
CC(=O)C1CC(F)(Cl)C1 + hydrogen chloride (Cl) = CC(=O)C1CC(F)C1 + chlorine (ClCl),reverse of the chlorination of a saturated carbon,133,129